# Calculated geometry (isolated molecules, Å, at the energy minimum)

## O=C(Nc1cnc(C(=O)O)c(NO)n1)N[C@@H]1CCCC[C@H](NO)C1, C13H20N6O5

44
C13H20N6O5
H -3.6644 0.5778 2.7727
C -1.7251 0.0927 1.9759
O 6.1208 -2.1667 -0.5573
N -1.0288 -1.6525 0.4443
H -2.3607 1.5946 3.3296
C -2.7042 0.0135 -0.3917
H -1.3041 -3.5088 0.1556
C 4.9883 -2.0297 0.1315
C -3.1529 2.1926 1.4164
H -3.7578 0.2359 -0.2227
N 2.3074 -1.5694 1.1782
H -0.4426 -1.1528 -0.2203
C -0.1595 1.2578 -2.3532
C 2.6658 -1.0036 0.0048
H -2.9433 -1.4584 1.1475
O 4.8552 -2.4961 1.2406
O -0.8159 1.6610 -3.2938
C -2.0839 2.4337 0.3565
H -2.2701 3.3837 -0.1447
H -2.4567 1.7061 -1.6365
C 3.9331 -1.2638 -0.5660
H 5.9851 -1.7075 -1.4034
C 3.3462 -0.0888 -2.4383
O -1.5377 -2.7325 -0.3579
N 1.7642 -0.2501 -0.6459
H 1.4574 1.1539 -3.5268
C -1.9924 1.3310 -0.7267
C 2.0911 0.1918 -1.8549
C -2.7679 1.1070 2.4426
H -2.6700 -0.6310 -1.2721
C -2.1636 -0.7775 0.8039
H 3.0553 -1.9467 1.7468
H -3.3361 3.1264 1.9482
N 1.1989 0.9419 -2.5772
H 3.6033 0.2761 -3.4229
H 0.0792 0.8047 -0.4037
H -4.0957 1.9426 0.9291
H 0.4637 -1.4765 1.5849
H -1.1133 2.5402 0.8439
H -1.4721 -0.5636 2.8104
O 1.2635 -1.0054 1.8991
H -0.7979 0.6120 1.7229
N 4.2379 -0.7981 -1.7789
N -0.5996 1.1022 -1.0905

Rotational constants (GHz): 0.396, 0.152, 0.127

## C=CCO/C=C\OC(F)(F)F, C6H7F3O2

18
C6H7F3O2
H -0.4200 -2.1046 -1.3318
O -0.7644 -0.2684 -2.3221
F -2.0824 0.0055 -4.0034
C 0.3549 -0.4549 -0.2630
F -2.8255 -1.1080 -2.3148
H 0.7502 -1.0639 0.5384
H 1.8398 -0.0441 3.2489
H 1.4592 2.3711 0.7708
C -0.2887 -1.0380 -1.2688
C 0.4491 1.1404 2.2020
C 0.8716 0.4398 3.2525
H 0.2702 0.3402 4.1439
C 1.2558 1.3192 0.9578
H -0.5248 1.6150 2.2123
F -1.3589 -1.9853 -3.6082
C -1.7431 -0.8339 -3.0456
H 2.2082 0.7883 1.0367
O 0.5488 0.8816 -0.2056

Rotational constants (GHz): 3.024, 0.402, 0.395

## c1cncc(CS[C@@H]2CCN[C@@H]3CCOCC[C@@H]3S2)c1, C15H22N2OS2

42
C15H22N2OS2
H 0.0548 0.1319 -0.9332
C 0.1774 -1.9351 -1.4161
H 0.1018 -1.6259 -2.4608
H 2.6423 3.2058 -3.0402
C 2.8351 0.9145 -0.7532
H 0.3708 1.3711 0.6897
C 2.9244 3.0385 0.3213
C 2.8289 3.6156 -0.9348
H 2.9796 3.6497 1.2129
H 0.0505 -4.0233 -1.8590
H -0.6091 -3.6222 -0.2759
S 1.5211 1.2392 2.7757
C -0.3639 -0.7991 -0.5465
H 3.8185 1.3188 2.3552
H 2.8249 4.6888 -1.0580
C 0.2116 0.8112 1.6116
C -1.1162 1.2352 2.2319
H -2.1693 -0.5099 -1.6146
O -1.7953 -3.2163 -1.9367
H 3.1168 -0.1218 1.6056
H 2.8316 -0.1685 -0.7054
H -3.1599 0.9086 -0.2641
H -2.0654 -2.2918 0.8197
H -2.4381 -0.4237 1.9454
C 2.9310 1.6495 0.4262
C -2.6217 -1.8793 -0.0233
H -3.2159 1.1438 1.8834
H -1.1759 2.3229 2.1559
C -2.8803 -2.9584 -1.0666
H -3.5960 -1.5799 0.3709
C 2.9910 0.9497 1.7490
N -2.2658 0.6172 0.1011
C -0.5253 -3.2781 -1.3115
C 2.7293 2.7844 -2.0471
H 1.2392 -2.0642 -1.1958
H -3.1811 -3.8824 -0.5594
S 0.3159 -0.9432 1.1445
C -2.3293 0.5936 1.5658
C -1.8917 -0.6407 -0.5638
H -3.6972 -2.6566 -1.7218
N 2.7307 1.4529 -1.9720
H -1.1299 0.9772 3.2941

Rotational constants (GHz): 0.453, 0.206, 0.174